Relaxed molecules, computed positions (Å). Atoms in no particular order

atom x y z
C1 -0.283 0.024 -0.641
H2 1.995 0.920 0.692
C3 -0.689 0.118 0.695
H4 4.223 0.720 1.975
H5 -3.893 -0.946 0.299
C6 -1.999 -0.242 1.016
C7 2.286 1.378 2.796
H8 -0.225 -2.051 -4.590
C9 -0.676 -0.552 -3.023
H10 0.723 0.308 -0.923
C11 -2.879 -0.681 0.033
O12 3.180 2.477 2.552
C13 -1.154 -0.426 -1.624
C14 -2.463 -0.775 -1.286
H15 -0.257 0.637 2.750
C16 -0.911 -1.775 -3.799
H17 4.248 1.103 3.772
H18 -1.460 -2.581 -3.329
O19 -1.672 -0.594 -4.045
H20 1.768 1.436 3.746
H21 -3.143 -1.095 -2.063
C22 3.740 1.195 2.821
H23 -2.329 -0.169 2.044
H24 0.193 0.045 -3.277
C25 0.197 0.584 1.765
C26 1.483 0.938 1.647

Bonds of each atom but hydrogen, with their lengths:
C1: C3 1.399, H10 1.083, C13 1.388
C3: C1 1.399, C6 1.396, C25 1.465
C6: C3 1.396, C11 1.390, H23 1.082
C7: O12 1.438, H20 1.084, C22 1.466, C26 1.469
C9: C13 1.484, C16 1.467, O19 1.428, H24 1.084
C11: H5 1.081, C6 1.390, C14 1.386
O12: C7 1.438, C22 1.425
C13: C1 1.388, C9 1.484, C14 1.396
C14: C11 1.386, C13 1.396, H21 1.081
C16: H8 1.083, C9 1.467, H18 1.083, O19 1.426
O19: C9 1.428, C16 1.426
C22: H4 1.084, C7 1.466, O12 1.425, H17 1.082
C25: C3 1.465, H15 1.086, C26 1.339
C26: H2 1.084, C7 1.469, C25 1.339

Double bond: C25=C26
Aromatic bonds: C1:C3, C1:C13, C3:C6, C6:C11, C11:C14, C13:C14

SMILES: C(=C\[C@H]1CO1)/c1cccc([C@H]2CO2)c1

Atoms in the order of the SMILES: C25, C26, C7, C22, O12, C3, C6, C11, C14, C13, C9, C16, O19, C1

atom x y z
H1 2.375 0.385 -3.404
O2 -0.273 0.129 -0.009
H3 -1.445 0.960 3.477
S4 -1.730 1.785 2.462
H5 1.789 1.335 -1.226
H6 -2.968 -0.140 1.701
H7 1.591 -0.558 0.523
H8 0.757 -1.533 -0.690
C9 -2.167 0.465 1.294
C10 -0.969 -0.389 0.994
H11 -2.499 0.972 0.390
C12 1.583 0.297 -1.455
C13 1.897 -0.212 -2.643
S14 -0.596 -1.736 1.834
H15 1.688 -1.247 -2.880
C16 0.966 -0.513 -0.369

Bonds of each atom but hydrogen, with their lengths:
O2: C10 1.326, C16 1.441
S4: H3 1.339, C9 1.816
C9: S4 1.816, H6 1.083, C10 1.502, H11 1.088
C10: O2 1.326, C9 1.502, S14 1.631
C12: H5 1.083, C13 1.330, C16 1.489
C13: H1 1.079, C12 1.330, H15 1.082
S14: C10 1.631
C16: O2 1.441, H7 1.090, H8 1.090, C12 1.489

Double bonds: C10=S14, C12=C13

SMILES: C=CCOC(=S)CS

Atoms in the order of the SMILES: C13, C12, C16, O2, C10, S14, C9, S4

atom x y z
N1 -2.547 0.161 0.345
C2 2.711 -1.576 0.440
C3 2.130 -0.525 0.546
H4 0.079 -0.769 -1.017
H5 -3.541 0.035 0.356
H6 3.223 -2.502 0.355
H7 1.777 1.442 -0.100
C8 1.409 0.746 0.660
O9 -2.417 -0.290 -1.876
C10 -0.386 0.182 -0.750
O11 0.009 0.597 0.544
H12 -2.043 0.392 1.180
H13 1.588 1.185 1.638
C14 -1.887 -0.004 -0.821
H15 -0.104 0.926 -1.501

Bonds of each atom but hydrogen, with their lengths:
N1: H5 1.002, H12 1.002, C14 1.350
C2: C3 1.206, H6 1.062
C3: C2 1.206, C8 1.466
C8: C3 1.466, H7 1.094, O11 1.413, H13 1.087
O9: C14 1.215
C10: H4 1.092, O11 1.415, C14 1.514, H15 1.094
O11: C8 1.413, C10 1.415
C14: N1 1.350, O9 1.215, C10 1.514

Double bond: O9=C14
Triple bond: C2#C3

SMILES: C#CCOCC(N)=O

Atoms in the order of the SMILES: C2, C3, C8, O11, C10, C14, N1, O9